## Tautomers, calculated (gas phase, 298.15 K, ±1.5 kJ/mol)

tautomer A: tautomer B, ΔH (A to B) (kJ/mol), ΔG (A to B) (kJ/mol)
CCC(=O)C(O)CO: CCC(O)C(O)C=O, 20.5, 21.1
CCC(O)C(O)=CO: CCC(O)C(O)C=O, -27.5, -26.5
CC=C(O)C(O)CO: CCC(O)C(O)C=O, -25.8, -25.5
CCC(O)C(=O)CO: CCC(O)C(O)C=O, 12.1, 12.9